# Isomers (computed, gas phase, 298.15 K)

## C13H10N2O (±1.1 kJ/mol)

isomer	enthalpy above the lowest of these (kJ/mol)
N#CC/C=C\C(=O)Cc1ccc(C#N)cc1	7.9
N#CC/C=C/C(=O)Cc1ccc(C#N)cc1	0.0

## C10H10N2O4 (±3 kJ/mol)

isomer	enthalpy above the lowest of these (kJ/mol)
CC(=O)c1cccc(C(=O)NC[N+](=O)[O-])c1	371.2
NC(=O)CNC(=O)c1cccc(C(=O)O)c1	0.0
CC(=O)CNC(=O)c1cccc([N+](=O)[O-])c1	378.3
NC(=O)c1cccc(C(=O)NCC(=O)O)c1	8.3

## C16H14N6O2 (±4 kJ/mol)

isomer	enthalpy above the lowest of these (kJ/mol)
O=C(Nc1ccccc1)Nc1ccccc1NC(=O)n1cncn1	0.0
O=[N+]([O-])c1ccnc(Cc2cccc(CCc3ccnnn3)c2)n1	531.9
OCn1ncc2c(OCCc3cncnc3)c3cnccc3nc21	198.6
O=C(Nc1ccc2c(c1)OCC2)c1nn[nH]c1/N=C/n1cccc1	216.3